Effects of one substituent (calculated, gas phase, 298.15 K, machine-learned potential, ±2 kJ/mol)

Bond dissociation enthalpy

| substituent | molecule | product | bond dissociation enthalpy (kJ/mol) |
| --- | --- | --- | --- |
| tert-butyl | CC(C)(C)CC(=O)Nc1cccc(S(C)(=O)=O)c1 | CC(C)(C)CC(=O)Nc1[c]ccc(S(C)(=O)=O)c1 + [H] | 474 |
| acetyl | CC(=O)CC(=O)Nc1cccc(S(C)(=O)=O)c1 | CC(=O)CC(=O)Nc1[c]ccc(S(C)(=O)=O)c1 + [H] | 475 |
| carboxy | CS(=O)(=O)c1cccc(NC(=O)CC(=O)O)c1 | CS(=O)(=O)c1cc[c]c(NC(=O)CC(=O)O)c1 + [H] | 475 |
| acetamido | CC(=O)NCC(=O)Nc1cccc(S(C)(=O)=O)c1 | CC(=O)NCC(=O)Nc1[c]ccc(S(C)(=O)=O)c1 + [H] | 475 |
| methylsulfonyl | CS(=O)(=O)CC(=O)Nc1cccc(S(C)(=O)=O)c1 | CS(=O)(=O)CC(=O)Nc1[c]ccc(S(C)(=O)=O)c1 + [H] | 475 |
| vinyl | C=CCC(=O)Nc1cccc(S(C)(=O)=O)c1 | C=CCC(=O)Nc1[c]ccc(S(C)(=O)=O)c1 + [H] | 475 |
| cyano | CS(=O)(=O)c1cccc(NC(=O)CC#N)c1 | CS(=O)(=O)c1cc[c]c(NC(=O)CC#N)c1 + [H] | 475 |
| mercapto | CS(=O)(=O)c1cccc(NC(=O)CS)c1 | CS(=O)(=O)c1cc[c]c(NC(=O)CS)c1 + [H] | 475 |
| methylthio | CSCC(=O)Nc1cccc(S(C)(=O)=O)c1 | CSCC(=O)Nc1[c]ccc(S(C)(=O)=O)c1 + [H] | 475 |
| ethynyl | C#CCC(=O)Nc1cccc(S(C)(=O)=O)c1 | C#CCC(=O)Nc1[c]ccc(S(C)(=O)=O)c1 + [H] | 475 |
| nitro | CS(=O)(=O)c1cccc(NC(=O)C[N+](=O)[O-])c1 | CS(=O)(=O)c1cc[c]c(NC(=O)C[N+](=O)[O-])c1 + [H] | 476 |
| amino | CS(=O)(=O)c1cccc(NC(=O)CN)c1 | CS(=O)(=O)c1cc[c]c(NC(=O)CN)c1 + [H] | 476 |

Deprotonation enthalpy

| substituent | molecule | product | deprotonation enthalpy (kJ/mol) |
| --- | --- | --- | --- |
| nitro | CS(=O)(=O)CCCC[N+](=O)[O-] | CS(=O)(=O)CCC[CH-][N+](=O)[O-] | 1433 |
| formyl | CS(=O)(=O)CCCCC=O | CS(=O)(=O)CCC[CH-]C=O | 1459 |
| carboxy | CS(=O)(=O)CCCCC(=O)O | CS(=O)(=O)CCC[CH-]C(=O)O | 1477 |
| acetyl | CC(=O)CCCCS(C)(=O)=O | CC(=O)[CH-]CCCS(C)(=O)=O | 1478 |
| carbamoyl | CS(=O)(=O)CCCCC(N)=O | CS(=O)(=O)CCC[CH-]C(N)=O | 1502 |
| methoxycarbonyl | COC(=O)CCCCS(C)(=O)=O | COC(=O)[CH-]CCCS(C)(=O)=O | 1506 |
| cyano | CS(=O)(=O)CCCCC#N | CS(=O)(=O)CCC[CH-]C#N | 1515 |

Proton affinity

| substituent | molecule | product | proton affinity (kJ/mol) |
| --- | --- | --- | --- |
| cyano | CC(=O)Nc1nc2ccc(C#N)cc2[nH]1 | CC(=O)Nc1[nH]c2cc(C#N)ccc2[nH+]1 | 917 |
| formyl | CC(=O)Nc1nc2ccc(C=O)cc2[nH]1 | CC(=O)Nc1[nH]c2cc(C=O)ccc2[nH+]1 | 934 |
| fluoro | CC(=O)Nc1nc2ccc(F)cc2[nH]1 | CC(=O)Nc1[nH]c2cc(F)ccc2[nH+]1 | 943 |
| acetyl | CC(=O)Nc1nc2ccc(C(C)=O)cc2[nH]1 | CC(=O)Nc1[nH]c2cc(C(C)=O)ccc2[nH+]1 | 943 |
| methoxycarbonyl | COC(=O)c1ccc2nc(NC(C)=O)[nH]c2c1 | COC(=O)c1ccc2[nH+]c(NC(C)=O)[nH]c2c1 | 947 |
| H | CC(=O)Nc1nc2ccccc2[nH]1 | CC(=O)Nc1[nH]c2ccccc2[nH+]1 | 956 |
| acetoxy | CC(=O)Nc1nc2ccc(OC(C)=O)cc2[nH]1 | CC(=O)Nc1[nH]c2cc(OC(C)=O)ccc2[nH+]1 | 957 |
| hydroxy | CC(=O)Nc1nc2ccc(O)cc2[nH]1 | CC(=O)Nc1[nH]c2cc(O)ccc2[nH+]1 | 960 |
| methyl | CC(=O)Nc1nc2ccc(C)cc2[nH]1 | CC(=O)Nc1[nH]c2cc(C)ccc2[nH+]1 | 964 |
| acetamido | CC(=O)Nc1ccc2nc(NC(C)=O)[nH]c2c1 | CC(=O)Nc1ccc2[nH+]c(NC(C)=O)[nH]c2c1 | 967 |
| aminomethyl | CC(=O)Nc1nc2ccc(CN)cc2[nH]1 | CC(=O)Nc1[nH]c2cc(CN)ccc2[nH+]1 | 970 |
| amino | CC(=O)Nc1nc2ccc(N)cc2[nH]1 | CC(=O)Nc1[nH]c2cc(N)ccc2[nH+]1 | 973 |